**Effects of one substituent (computed, gas phase, 298.15 K, ±0.02 eV)**

Bond dissociation enthalpy:

substituent        molecule                          product                                   bond dissociation enthalpy (eV)
dimethylphosphino  CP(C)C(C)(O)C#N                   CP(C)C(C)([O])C#N + [H]                   4.218
silyl              CC(O)([SiH3])C#N                  CC([O])([SiH3])C#N + [H]                  4.277
methylthio         CSC(C)(O)C#N                      CSC(C)([O])C#N + [H]                      4.428
mercapto           CC(O)(S)C#N                       CC([O])(S)C#N + [H]                       4.518
amino              CC(N)(O)C#N                       CC(N)([O])C#N + [H]                       4.631
4-aminophenyl      CC(O)(C#N)c1ccc(N)cc1             CC([O])(C#N)c1ccc(N)cc1 + [H]             4.656
cyclobutyl         CC(O)(C#N)C1CCC1                  CC([O])(C#N)C1CCC1 + [H]                  4.661
ethyl              CCC(C)(O)C#N                      CCC(C)([O])C#N + [H]                      4.672
4-methoxyphenyl    COc1ccc(C(C)(O)C#N)cc1            COc1ccc(C(C)([O])C#N)cc1 + [H]            4.687
H                  CC(O)C#N                          CC([O])C#N + [H]                          4.687
vinyl              C=CC(C)(O)C#N                     C=CC(C)([O])C#N + [H]                     4.701
4-methylphenyl     Cc1ccc(C(C)(O)C#N)cc1             Cc1ccc(C(C)([O])C#N)cc1 + [H]             4.702
2-furyl            CC(O)(C#N)c1ccco1                 CC([O])(C#N)c1ccco1 + [H]                 4.703
cyclopropyl        CC(O)(C#N)C1CC1                   CC([O])(C#N)C1CC1 + [H]                   4.707
4-fluorophenyl     CC(O)(C#N)c1ccc(F)cc1             CC([O])(C#N)c1ccc(F)cc1 + [H]             4.710
carbamoyl          CC(O)(C#N)C(N)=O                  CC([O])(C#N)C(N)=O + [H]                  4.713
4-pyridyl          CC(O)(C#N)c1ccncc1                CC([O])(C#N)c1ccncc1 + [H]                4.715
4-nitrophenyl      CC(O)(C#N)c1ccc([N+](=O)[O-])cc1  CC([O])(C#N)c1ccc([N+](=O)[O-])cc1 + [H]  4.720
benzyl             CC(O)(C#N)Cc1ccccc1               CC([O])(C#N)Cc1ccccc1 + [H]               4.728
allyl              C=CCC(C)(O)C#N                    C=CCC(C)([O])C#N + [H]                    4.734
methoxy            COC(C)(O)C#N                      COC(C)([O])C#N + [H]                      4.734
aminomethyl        CC(O)(C#N)CN                      CC([O])(C#N)CN + [H]                      4.736
hydroxymethyl      CC(O)(C#N)CO                      CC([O])(C#N)CO + [H]                      4.754
propargyl          C#CCC(C)(O)C#N                    C#CCC(C)([O])C#N + [H]                    4.756
cyanomethyl        CC(O)(C#N)CC#N                    CC([O])(C#N)CC#N + [H]                    4.760
propynyl           CC#CC(C)(O)C#N                    CC#CC(C)([O])C#N + [H]                    4.767
phenoxy            CC(O)(C#N)Oc1ccccc1               CC([O])(C#N)Oc1ccccc1 + [H]               4.774
ethynyl            C#CC(C)(O)C#N                     C#CC(C)([O])C#N + [H]                     4.780
chloromethyl       CC(O)(C#N)CCl                     CC([O])(C#N)CCl + [H]                     4.787
chloro             CC(O)(Cl)C#N                      CC([O])(Cl)C#N + [H]                      4.791
fluoro             CC(O)(F)C#N                       CC([O])(F)C#N + [H]                       4.797
difluoromethyl     CC(O)(C#N)C(F)F                   CC([O])(C#N)C(F)F + [H]                   4.804
trifluoromethoxy   CC(O)(C#N)OC(F)(F)F               CC([O])(C#N)OC(F)(F)F + [H]               4.810
cyano              CC(O)(C#N)C#N                     CC([O])(C#N)C#N + [H]                     4.816
2-oxopropyl        CC(=O)CC(C)(O)C#N                 CC(=O)CC(C)([O])C#N + [H]                 4.848
methoxycarbonyl    COC(=O)C(C)(O)C#N                 COC(=O)C(C)([O])C#N + [H]                 4.860
nitro              CC(O)(C#N)[N+](=O)[O-]            CC([O])(C#N)[N+](=O)[O-] + [H]            4.862
carboxymethyl      CC(O)(C#N)CC(=O)O                 CC([O])(C#N)CC(=O)O + [H]                 4.867
acetoxy            CC(=O)OC(C)(O)C#N                 CC(=O)OC(C)([O])C#N + [H]                 4.880
acetamido          CC(=O)NC(C)(O)C#N                 CC(=O)NC(C)([O])C#N + [H]                 4.918

substituent      molecule                 product                           bond dissociation enthalpy (eV)
chloromethyl     NCC(CCl)CC1CCC1          NCC([CH]C1CCC1)CCl + [H]          4.231
carbamoyl        NCC(CC1CCC1)C(N)=O       NCC([CH]C1CCC1)C(N)=O + [H]       4.244
amino            NCC(N)CC1CCC1            NCC(N)[CH]C1CCC1 + [H]            4.248
phenyl           NCC(CC1CCC1)c1ccccc1     NCC([CH]C1CCC1)c1ccccc1 + [H]     4.251
4-methylphenyl   Cc1ccc(C(CN)CC2CCC2)cc1  Cc1ccc(C([CH]C2CCC2)CN)cc1 + [H]  4.257
H                NCCCC1CCC1               NCC[CH]C1CCC1 + [H]               4.273
trifluoromethyl  NCC(CC1CCC1)C(F)(F)F     NCC([CH]C1CCC1)C(F)(F)F + [H]     4.280

Exchange of bromine for chlorine with Cl:

substituent    molecule             product                   reaction enthalpy (eV)
H              CC(Br)N(C)C          CC(Cl)N(C)C + Br          0.135
ethyl          CCCC(Br)N(C)C        CCCC(Cl)N(C)C + Br        0.137
hydroxy        CN(C)C(Br)CO         CN(C)C(Cl)CO + Br         0.139
methoxymethyl  COCCC(Br)N(C)C       COCCC(Cl)N(C)C + Br       0.141
allyl          C=CCCC(Br)N(C)C      C=CCCC(Cl)N(C)C + Br      0.141
tert-butyl     CN(C)C(Br)CC(C)(C)C  CN(C)C(Cl)CC(C)(C)C + Br  0.143